## Effects of one substituent (calculated, gas phase)

### Length of the C-C bond

| substituent | molecule | length of the C-C bond (Å) |
| --- | --- | --- |
| dimethylphosphino | C=CCOC(=O)CP(C)C | 1.494 |
| methylthio | C=CCOC(=O)CSC | 1.503 |
| tert-butyl | C=CCOC(=O)CC(C)(C)C | 1.503 |
| hydroxymethyl | C=CCOC(=O)CCO | 1.504 |
| mercapto | C=CCOC(=O)CS | 1.504 |
| bromo | C=CCOC(=O)CBr | 1.504 |
| carboxy | C=CCOC(=O)CC(=O)O | 1.504 |
| aminomethyl | C=CCOC(=O)CCN | 1.505 |
| phosphono | C=CCOC(=O)CP(=O)(O)O | 1.505 |
| propargyl | C#CCCC(=O)OCC=C | 1.505 |
| methyl | C=CCOC(=O)CC | 1.505 |
| acetyl | C=CCOC(=O)CC(C)=O | 1.505 |
| acetamido | C=CCOC(=O)CNC(C)=O | 1.505 |
| isopropyl | C=CCOC(=O)CC(C)C | 1.506 |
| ethyl | C=CCOC(=O)CCC | 1.506 |
| carbamoyl | C=CCOC(=O)CC(N)=O | 1.506 |
| formyl | C=CCOC(=O)CC=O | 1.507 |
| benzyl | C=CCOC(=O)CCc1ccccc1 | 1.507 |
| cyclopropyl | C=CCOC(=O)CC1CC1 | 1.508 |
| hydroxy | C=CCOC(=O)CO | 1.508 |
| methylsulfonyl | C=CCOC(=O)CS(C)(=O)=O | 1.508 |
| 4-methoxyphenyl | C=CCOC(=O)Cc1ccc(OC)cc1 | 1.508 |
| methoxycarbonyl | C=CCOC(=O)CC(=O)OC | 1.508 |
| fluoromethyl | C=CCOC(=O)CCF | 1.508 |
| vinyl | C=CCOC(=O)CC=C | 1.508 |
| 4-fluorophenyl | C=CCOC(=O)Cc1ccc(F)cc1 | 1.509 |
| 4-chlorophenyl | C=CCOC(=O)Cc1ccc(Cl)cc1 | 1.510 |
| trifluoromethyl | C=CCOC(=O)CC(F)(F)F | 1.510 |
| fluoro | C=CCOC(=O)CF | 1.512 |
| dimethoxyphosphoryloxy | C=CCOC(=O)COP(=O)(OC)OC | 1.513 |
| acetoxy | C=CCOC(=O)COC(C)=O | 1.514 |
| nitro | C=CCOC(=O)C[N+](=O)[O-] | 1.514 |
| hydroperoxy | C=CCOC(=O)COO | 1.515 |
| nitrooxy | C=CCOC(=O)CO[N+](=O)[O-] | 1.515 |
| ethynyl | C#CCC(=O)OCC=C | 1.515 |
| trifluoromethoxy | C=CCOC(=O)COC(F)(F)F | 1.516 |
| amino | C=CCOC(=O)CN | 1.516 |
| cyano | C=CCOC(=O)CC#N | 1.517 |
| methoxy | C=CCOC(=O)COC | 1.518 |
| dimethylamino | C=CCOC(=O)CN(C)C | 1.522 |

### Length of the C=O bond

| substituent | molecule | length of the C=O bond (Å) |
| --- | --- | --- |
| methylsulfonyl | COC(=O)OCS(C)(=O)=O | 1.197 |
| nitro | COC(=O)OC[N+](=O)[O-] | 1.198 |
| bromo | COC(=O)OCBr | 1.199 |
| chloro | COC(=O)OCCl | 1.199 |
| acetoxy | COC(=O)OCOC(C)=O | 1.200 |
| dihydroxyboryl | COC(=O)OCB(O)O | 1.201 |
| ethynyl | C#CCOC(=O)OC | 1.201 |
| carboxy | COC(=O)OCC(=O)O | 1.202 |
| formyl | COC(=O)OCC=O | 1.202 |
| propynyl | CC#CCOC(=O)OC | 1.202 |
| silyl | COC(=O)OC[SiH3] | 1.202 |
| acetyl | COC(=O)OCC(C)=O | 1.203 |
| aminomethyl | COC(=O)OCCN | 1.203 |
| cyanomethyl | COC(=O)OCCC#N | 1.203 |
| H | COC(=O)OC | 1.203 |
| cyclobutyl | COC(=O)OCC1CCC1 | 1.203 |
| dimethylphosphino | COC(=O)OCP(C)C | 1.203 |
| difluoromethyl | COC(=O)OCC(F)F | 1.204 |
| propargyl | C#CCCOC(=O)OC | 1.204 |
| allyl | C=CCCOC(=O)OC | 1.204 |
| methyl | CCOC(=O)OC | 1.204 |
| ethyl | CCCOC(=O)OC | 1.204 |
| 2-furyl | COC(=O)OCc1ccco1 | 1.204 |
| 4-cyanophenyl | COC(=O)OCc1ccc(C#N)cc1 | 1.204 |
| isopropyl | COC(=O)OCC(C)C | 1.204 |
| 4-chlorophenyl | COC(=O)OCc1ccc(Cl)cc1 | 1.204 |
| 2-thienyl | COC(=O)OCc1cccs1 | 1.204 |
| 4-fluorophenyl | COC(=O)OCc1ccc(F)cc1 | 1.204 |
| phenyl | COC(=O)OCc1ccccc1 | 1.204 |
| benzyl | COC(=O)OCCc1ccccc1 | 1.204 |
| mercapto | COC(=O)OCS | 1.204 |
| 4-methylphenyl | COC(=O)OCc1ccc(C)cc1 | 1.204 |
| 4-methoxyphenyl | COC(=O)OCc1ccc(OC)cc1 | 1.205 |
| 2-oxopropyl | COC(=O)OCCC(C)=O | 1.205 |
| methoxy | COCOC(=O)OC | 1.205 |
| amino | COC(=O)OCN | 1.205 |
| methoxymethyl | COCCOC(=O)OC | 1.205 |
| dimethylamino | COC(=O)OCN(C)C | 1.205 |
| acetamido | COC(=O)OCNC(C)=O | 1.208 |
| hydroxymethyl | COC(=O)OCCO | 1.210 |

### Length of the N:N bond

| substituent | molecule | length of the N:N bond (Å) |
| --- | --- | --- |
| cyano | N#Cc1ccc(N)nn1 | 1.323 |
| trifluoromethyl | Nc1ccc(C(F)(F)F)nn1 | 1.324 |
| formyl | Nc1ccc(C=O)nn1 | 1.326 |
| carboxy | Nc1ccc(C(=O)O)nn1 | 1.326 |
| nitro | Nc1ccc([N+](=O)[O-])nn1 | 1.327 |
| methoxycarbonyl | COC(=O)c1ccc(N)nn1 | 1.327 |
| ethynyl | C#Cc1ccc(N)nn1 | 1.328 |
| methylsulfonyl | CS(=O)(=O)c1ccc(N)nn1 | 1.328 |
| acetyl | CC(=O)c1ccc(N)nn1 | 1.329 |
| carbamoyl | NC(=O)c1ccc(N)nn1 | 1.329 |
| phenyl | Nc1ccc(-c2ccccc2)nn1 | 1.331 |
| acetamido | CC(=O)Nc1ccc(N)nn1 | 1.332 |
| vinyl | C=Cc1ccc(N)nn1 | 1.332 |
| isopropyl | CC(C)c1ccc(N)nn1 | 1.333 |
| H | Nc1cccnn1 | 1.333 |
| cyclopropyl | Nc1ccc(C2CC2)nn1 | 1.334 |
| ethyl | CCc1ccc(N)nn1 | 1.336 |
| methyl | Cc1ccc(N)nn1 | 1.338 |
| chloro | Nc1ccc(Cl)nn1 | 1.338 |
| hydroxymethyl | Nc1ccc(CO)nn1 | 1.338 |
| aminomethyl | NCc1ccc(N)nn1 | 1.338 |
| mercapto | Nc1ccc(S)nn1 | 1.339 |
| benzyl | Nc1ccc(Cc2ccccc2)nn1 | 1.339 |
| acetoxy | CC(=O)Oc1ccc(N)nn1 | 1.339 |
| tert-butyl | CC(C)(C)c1ccc(N)nn1 | 1.339 |
| bromo | Nc1ccc(Br)nn1 | 1.339 |
| amino | Nc1ccc(N)nn1 | 1.342 |
| fluoro | Nc1ccc(F)nn1 | 1.342 |
| hydroxy | Nc1ccc(O)nn1 | 1.344 |
| dimethylamino | CN(C)c1ccc(N)nn1 | 1.345 |
| methylthio | CSc1ccc(N)nn1 | 1.345 |
| methoxy | COc1ccc(N)nn1 | 1.350 |